One bond to hydrogen stretched or pressed, calculated positions (nm) and forces (kJ/mol/nm, ±9). Atoms in the order of the SMILES, hydrogens last

molecule                           bond     relaxed length (nm)  length (nm)  force on H, away from its neighbour (kJ/mol/nm)  energy above the relaxed shape (kJ/mol)
CC#C[C@H](O)[C@@H](O)Cc1ccc(F)cc1  C6–H21   0.1095               0.1424       -4025                                            90.5
C=C[C@H](O/C=C\c1ccco1)C(=C)C      C14–H28  0.1091               0.1200       -2535                                            15.3

**CC#C[C@H](O)[C@@H](O)Cc1ccc(F)cc1**

28
positions, forces
C 0.4877 -0.0776 -0.0849 24 12 3
C 0.3515 -0.0279 -0.0681 -32 19 0
C 0.2382 0.0127 -0.0589 15 14 -14
C 0.1014 0.0632 -0.0389 158 -390 26
O 0.0900 0.2001 -0.0728 -56 -4 92
C 0.0606 0.0394 0.1069 345 -2886 919
O 0.1482 0.1115 0.1925 -251 -405 -217
C -0.0801 0.0885 0.1377 34 -361 97
C -0.1847 0.0183 0.0556 -21 -9 -15
C -0.2326 -0.1071 0.0938 -5 2 38
C -0.3267 -0.1748 0.0171 17 5 1
C -0.3721 -0.1150 -0.0990 23 48 2
F -0.4632 -0.1794 -0.1739 -17 -15 -14
C -0.3272 0.0091 -0.1404 -34 -23 -31
C -0.2331 0.0751 -0.0622 36 21 26
H 0.5507 -0.0016 -0.1307 -7 -3 4
H 0.4885 -0.1655 -0.1491 1 -11 -3
H 0.5314 -0.1049 0.0109 -4 -3 -5
H 0.0329 0.0098 -0.1046 -16 -5 7
H 0.1386 0.2487 -0.0054 24 23 -13
H 0.0690 -0.1004 0.1328 -276 3934 -812
H 0.2370 0.0773 0.1779 -5 8 -31
H -0.0837 0.1959 0.1198 52 16 -28
H -0.0978 0.0721 0.2440 3 19 -16
H -0.1967 -0.1523 0.1854 4 10 -22
H -0.3646 -0.2716 0.0459 -7 -7 7
H -0.3655 0.0522 -0.2317 3 -5 9
H -0.1958 0.1717 -0.0934 -7 -4 -6

**C=C[C@H](O/C=C\c1ccco1)C(=C)C**

28
positions, forces
C -0.2836 -0.0370 -0.1024 6 -28 -18
C -0.2550 0.0854 -0.0590 -19 35 1
C -0.1170 0.1427 -0.0472 -10 21 -5
O -0.0234 0.0425 -0.0862 -3 -17 5
C 0.1037 0.0877 -0.1005 36 6 -15
C 0.2089 0.0051 -0.0931 -24 -19 8
C 0.2018 -0.1357 -0.0631 -25 37 -9
C 0.1009 -0.2234 -0.0349 68 -30 0
C 0.1631 -0.3501 -0.0119 -47 -3 11
C 0.2962 -0.3304 -0.0278 11 -20 -5
O 0.3220 -0.2008 -0.0590 16 17 0
C -0.0889 0.1898 0.0937 -68 -91 12
C -0.0829 0.3203 0.1208 0 -28 26
C -0.0701 0.0826 0.1966 -1775 -1352 2
H -0.3860 -0.0709 -0.1081 9 7 3
H -0.2057 -0.1048 -0.1341 -9 4 5
H -0.3341 0.1528 -0.0282 13 -8 -2
H -0.1081 0.2283 -0.1153 0 -13 11
H 0.1152 0.1935 -0.1209 -2 -8 6
H 0.3070 0.0465 -0.1108 3 8 -3
H -0.0036 -0.1994 -0.0311 -35 9 2
H 0.1150 -0.4430 0.0130 8 5 -4
H 0.3817 -0.3950 -0.0211 3 1 2
H -0.0949 0.3943 0.0429 5 13 -17
H -0.0664 0.3560 0.2215 -1 4 8
H 0.0181 0.0227 0.1734 -79 -70 -5
H -0.0583 0.1259 0.2957 -70 -53 1
H -0.1640 0.0079 0.1976 1989 1571 -20